**Enthalpies of isomers (calculated, isolated molecules, 298.15 K)**

C15H21N7OS (±1 kcal/mol)

isomer	enthalpy above the lowest of these (kcal/mol)
CC(=O)N[C@@H]1CC[C@H]([C@H](Nc2cc(C)cnn2)Sc2nc[nH]n2)C1	0.0
O=C(CCCCN1CCc2ncnnc2C1)NCCc1ncns1	6.1
N#C[C@@H]1C[C@@H](CN)CN[C@H]1C(=O)N[C@H]1CCCc2nncnc2S1	9.6
O=C(Nc1c[nH]nn1)[C@@H]1CN(CCCc2ccncn2)CCCS1	15.0
ONc1snnc1Cn1cncc1/N=N/[C@@H]1CCC[C@@H]2CCC[C@@H]21	71.7

C10H17N5O (±0.3 kcal/mol)

isomer	enthalpy above the lowest of these (kcal/mol)
CN(C)/C(=N/Cc1nnno1)C1CCCC1	0.0
CN(C)/C(=N\Cc1nnno1)C1CCCC1	2.0

C16H22NOPS (±0.3 kcal/mol)

isomer	enthalpy above the lowest of these (kcal/mol)
CP(C)[C@@]1(CC(=O)c2cccnc2)C[C@@H]2CCSC[C@H]21	0.0
CP(C)[C@@]1(CC(=O)c2cccnc2)C[C@@H]2CCSC[C@@H]21	0.2
CP(C)[C@@]1(CC(=O)c2cccnc2)C[C@H]2CCSC[C@H]21	0.4
CP(C)[C@@]1(CC(=O)c2cccnc2)C[C@H]2CCSC[C@@H]21	2.3

C8H4N6 (±0.6 kcal/mol)

isomer	enthalpy above the lowest of these (kcal/mol)
c1cnc2c(cnc3ncnnc32)n1	0.0
c1cc2c(cnc3ncnnc32)nn1	16.0
c1ncc2nnc3cnncc3c2n1	17.2
c1cc2c(ncc3ncnnc32)nn1	18.9
N#Cn1cnnc1C#Cn1cccn1	67.2

C14H18O2 (±0.7 kcal/mol)

isomer	enthalpy above the lowest of these (kcal/mol)
C=C(C)CC(=O)O[C@@H](C)Cc1ccccc1	0.0
C=CCCC(=O)O[C@@H](C)Cc1ccccc1	3.9

C12H13NO2 (±0.7 kcal/mol)

isomer	enthalpy above the lowest of these (kcal/mol)
Nc1ccc(/C=C/C=C/CC(=O)O)cc1	0.0
CC(=O)O/C=C\C=C\c1ccc(N)cc1	7.1
COc1ccc(/C=C/C=C/C(N)=O)cc1	12.2
COc1ccc(/C=C/C=N/C(C)=O)cc1	21.1
CC(=O)N/C=C/C=C/C=C/c1ccco1	27.6
CC(=O)C/N=C/C=C/Oc1ccccc1	31.7

C14H23N2P (±0.3 kcal/mol)

isomer	enthalpy above the lowest of these (kcal/mol)
CP(C)[C@@H]1CCCC[C@H]1CNc1ccncc1	0.0
CP(C)[C@@H]1CCCC[C@@H]1CNc1ccncc1	0.3

C18H25N3OS (±0.3 kcal/mol)

isomer	enthalpy above the lowest of these (kcal/mol)
C#CCN(C)[C@@]1(C#N)[C@@H]2C[C@@H]2SC[C@]1(C=C)O[C@@H]1CCCCN1	0.0
C#CCN(C)[C@@]1(C#N)[C@@H]2C[C@H]2SC[C@@]1(C=C)O[C@@H]1CCCCN1	19.8